**Bond lengths and angles of C=CCN(CC(C)C)[C@@H]1NCc2nn(C(N)=O)cc2[C@H]1N (computed, isolated molecules, atoms numbered as in the SMILES, hydrogens last)**

{"bond": "C1=C2", "length_angstrom": 1.333}
{"bond": "C2-C3", "length_angstrom": 1.505}
{"bond": "C3-N4", "length_angstrom": 1.460}
{"bond": "N4-C5", "length_angstrom": 1.462}
{"bond": "C5-C6", "length_angstrom": 1.527}
{"bond": "C6-C7", "length_angstrom": 1.523}
{"bond": "C6-C8", "length_angstrom": 1.522}
{"bond": "N4-C9", "length_angstrom": 1.448}
{"bond": "C9-N10", "length_angstrom": 1.472}
{"bond": "N10-C11", "length_angstrom": 1.462}
{"bond": "C11-C12", "length_angstrom": 1.498}
{"bond": "C12:N13", "length_angstrom": 1.321}
{"bond": "N13:N14", "length_angstrom": 1.360}
{"bond": "N14-C15", "length_angstrom": 1.417}
{"bond": "C15-N16", "length_angstrom": 1.345}
{"bond": "C15=O17", "length_angstrom": 1.208}
{"bond": "N14:C18", "length_angstrom": 1.362}
{"bond": "C18:C19", "length_angstrom": 1.371}
{"bond": "C19-C20", "length_angstrom": 1.495}
{"bond": "C20-N21", "length_angstrom": 1.457}
{"bond": "C20-C9", "length_angstrom": 1.541}
{"bond": "C19:C12", "length_angstrom": 1.416}

{"angle": "C1-C2-C3", "value_degrees": 123.3}
{"angle": "C2-C3-N4", "value_degrees": 116.9}
{"angle": "C3-N4-C5", "value_degrees": 114.1}
{"angle": "C3-N4-C9", "value_degrees": 116.9}
{"angle": "C5-N4-C9", "value_degrees": 112.1}
{"angle": "N4-C5-C6", "value_degrees": 112.4}
{"angle": "C5-C6-C7", "value_degrees": 109.9}
{"angle": "C5-C6-C8", "value_degrees": 110.9}
{"angle": "C7-C6-C8", "value_degrees": 111.1}
{"angle": "N4-C9-N10", "value_degrees": 114.1}
{"angle": "N4-C9-C20", "value_degrees": 111.3}
{"angle": "N10-C9-C20", "value_degrees": 112.6}
{"angle": "C9-N10-C11", "value_degrees": 111.7}
{"angle": "N10-C11-C12", "value_degrees": 111.0}